Distorted molecules, calculated positions (pm) and forces (nN, ±0.014). Atoms in the order of the SMILES, hydrogens last

## O=CN(CC(F)F)CC1CC1

Energy above the relaxed shape: 717 zJ

| atom | x (pm) | y (pm) | z (pm) | Fx (nN) | Fy (nN) | Fz (nN) |
| --- | --- | --- | --- | --- | --- | --- |
| O1 | -127.4 | 311.4 | 62.8 | 3.017 | -1.381 | 1.195 |
| C2 | -70.3 | 210.8 | 113.8 | -4.903 | 3.803 | -13.082 |
| N3 | -41.6 | 103.5 | 34.1 | 5.628 | -5.238 | 4.676 |
| C4 | -20.8 | 106.3 | -110.2 | -1.941 | 12.189 | 5.311 |
| C5 | 100.0 | 189.1 | -150.5 | 2.575 | -14.180 | -7.299 |
| F6 | 104.3 | 171.2 | -302.8 | -0.332 | 2.203 | 6.144 |
| F7 | 224.4 | 104.9 | -117.0 | -4.834 | 4.406 | -0.316 |
| C8 | 26.3 | -23.7 | 122.5 | -5.972 | 0.727 | -6.736 |
| C9 | -62.5 | -137.4 | 66.4 | 4.465 | -3.052 | 0.097 |
| C10 | 13.6 | -294.1 | 83.4 | -4.114 | 6.380 | -3.180 |
| C11 | -8.5 | -215.3 | -48.8 | 2.882 | -2.334 | 0.130 |
| H12 | -90.3 | 198.5 | 208.4 | 0.365 | -2.061 | 8.820 |
| H13 | -30.6 | 29.9 | -168.3 | -0.059 | -8.907 | -3.704 |
| H14 | -112.7 | 164.9 | -139.4 | 1.642 | 0.199 | -0.327 |
| H15 | 99.0 | 282.2 | -117.3 | 1.540 | 6.689 | 1.629 |
| H16 | -5.5 | -1.2 | 220.2 | 0.566 | 0.495 | 2.045 |
| H17 | 130.1 | -41.4 | 98.9 | 0.448 | 0.688 | 0.353 |
| H18 | -167.2 | -128.3 | 75.9 | -1.311 | 0.010 | 0.490 |
| H19 | -49.4 | -367.3 | 124.1 | -1.088 | -1.441 | 0.081 |
| H20 | 94.4 | -260.2 | 135.2 | 3.853 | -0.263 | 2.108 |
| H21 | 89.3 | -184.8 | -95.8 | -1.865 | -0.036 | 0.914 |
| H22 | -67.2 | -271.4 | -122.2 | -0.560 | 1.104 | 0.650 |

## CS/C=C\[C@@H]1C[C@@H]1CN

Energy above the relaxed shape: 1703 zJ

| atom | x (pm) | y (pm) | z (pm) | Fx (nN) | Fy (nN) | Fz (nN) |
| --- | --- | --- | --- | --- | --- | --- |
| C1 | 57.1 | 73.4 | 374.3 | -28.813 | -45.294 | -12.145 |
| S2 | 76.2 | -21.0 | 214.1 | -0.937 | 5.609 | -1.253 |
| C3 | 19.0 | 134.0 | 93.9 | 7.813 | -12.408 | -5.539 |
| C4 | 53.4 | 119.6 | -43.7 | -8.901 | 7.265 | 11.020 |
| C5 | 93.6 | -1.1 | -107.4 | 3.456 | 6.038 | 6.140 |
| C6 | 89.3 | 12.8 | -246.2 | 9.749 | -6.352 | -6.147 |
| C7 | 16.7 | -87.8 | -184.0 | -8.419 | -12.306 | 2.501 |
| C8 | -145.1 | -77.6 | -167.7 | 8.807 | -19.067 | 7.038 |
| N9 | -194.5 | -151.9 | -34.7 | -0.740 | 24.194 | -0.029 |
| H10 | 86.0 | -22.1 | 445.0 | -0.215 | 3.463 | -2.072 |
| H11 | -51.3 | 59.3 | 398.3 | 1.374 | 2.477 | -0.466 |
| H12 | 101.2 | 130.9 | 399.3 | 27.240 | 37.134 | 13.951 |
| H13 | -26.3 | 199.7 | 151.7 | -2.930 | 5.570 | 3.258 |
| H14 | -6.4 | 215.7 | -62.9 | 1.822 | -2.009 | -3.651 |
| H15 | 180.1 | -16.9 | -52.6 | 3.056 | -2.936 | 0.604 |
| H16 | 46.6 | 89.6 | -281.6 | -5.350 | 8.779 | -3.992 |
| H17 | 176.4 | -15.3 | -305.0 | -0.168 | -0.052 | 0.042 |
| H18 | 58.8 | -207.3 | -173.4 | -2.012 | 5.660 | -1.310 |
| H19 | -165.8 | 8.7 | -186.1 | -5.005 | 16.062 | -1.367 |
| H20 | -181.0 | -138.6 | -241.3 | -1.863 | -2.235 | -3.457 |
| H21 | -139.9 | -91.1 | 42.9 | -2.728 | -4.042 | -3.078 |
| H22 | -174.3 | -236.2 | -32.9 | 4.760 | -15.550 | -0.042 |

## CC#C/C=C(/O)CC#CC

Energy above the relaxed shape: 61 zJ

| atom | x (pm) | y (pm) | z (pm) | Fx (nN) | Fy (nN) | Fz (nN) |
| --- | --- | --- | --- | --- | --- | --- |
| C1 | 47.7 | 96.2 | 432.4 | 0.394 | -0.673 | 3.323 |
| C2 | -13.2 | 106.5 | 305.3 | -2.831 | 1.110 | -5.504 |
| C3 | -66.6 | 122.9 | 195.2 | 0.942 | -0.548 | 2.223 |
| C4 | -133.1 | 137.4 | 67.6 | 1.214 | 0.682 | 4.381 |
| C5 | -115.6 | 52.6 | -29.5 | 1.244 | -3.504 | -4.115 |
| O6 | -185.0 | 69.2 | -145.6 | -0.100 | -0.234 | -0.812 |
| C7 | -24.8 | -72.2 | -25.9 | -0.953 | 1.562 | 1.882 |
| C8 | 33.2 | -100.6 | -155.5 | -1.047 | 0.793 | 3.481 |
| C9 | 75.8 | -115.9 | -264.9 | 2.032 | -1.956 | -5.148 |
| C10 | 135.5 | -148.2 | -398.7 | -0.217 | 5.036 | 1.554 |
| H11 | 4.7 | 166.8 | 506.5 | 0.318 | -0.539 | -0.838 |
| H12 | 154.0 | 114.5 | 427.0 | 0.495 | 0.158 | 0.031 |
| H13 | 34.6 | -5.1 | 474.4 | 0.083 | 0.599 | -0.216 |
| H14 | -202.8 | 215.5 | 57.2 | -1.008 | 1.369 | -0.315 |
| H15 | -145.3 | 17.3 | -218.6 | -0.168 | 0.501 | 1.333 |
| H16 | 48.8 | -53.3 | 55.2 | -0.403 | -0.565 | -1.059 |
| H17 | -88.7 | -155.8 | 5.4 | 0.334 | 0.102 | -0.016 |
| H18 | 94.9 | -233.7 | -444.1 | -0.688 | -1.948 | -0.521 |
| H19 | 244.2 | -152.8 | -386.6 | -0.497 | -0.243 | -0.432 |
| H20 | 109.8 | -59.2 | -464.1 | 0.855 | -1.701 | 0.768 |

## CC(=O)c1cccc(CS(C)(=O)=O)c1

Energy above the relaxed shape: 65 zJ

| atom | x (pm) | y (pm) | z (pm) | Fx (nN) | Fy (nN) | Fz (nN) |
| --- | --- | --- | --- | --- | --- | --- |
| C1 | -289.9 | 85.7 | -274.1 | -1.590 | 3.114 | 0.855 |
| C2 | -163.6 | 121.9 | -200.1 | 0.304 | 0.443 | 0.102 |
| O3 | -122.2 | 236.7 | -193.4 | -0.561 | -0.946 | -0.225 |
| C4 | -89.9 | 11.4 | -131.9 | 3.104 | 3.221 | 1.928 |
| C5 | -129.3 | -118.1 | -128.2 | -3.734 | -0.764 | -2.600 |
| C6 | -57.9 | -212.6 | -62.9 | 1.777 | -3.699 | 2.249 |
| C7 | 58.6 | -179.8 | 6.6 | 0.130 | -1.518 | -0.136 |
| C8 | 104.3 | -48.4 | 5.4 | -0.642 | -0.062 | -0.289 |
| C9 | 228.1 | -11.6 | 76.3 | 2.019 | 1.269 | -1.250 |
| S10 | 209.3 | -9.8 | 250.3 | 3.475 | 2.513 | 1.628 |
| C11 | 83.1 | 105.3 | 281.8 | 0.759 | 1.967 | -0.087 |
| O12 | 332.6 | 46.6 | 303.0 | -1.520 | -0.922 | -0.576 |
| O13 | 164.9 | -136.9 | 293.3 | -0.681 | -2.014 | 0.551 |
| C14 | 29.5 | 47.1 | -59.6 | -1.214 | 2.145 | -2.272 |
| H15 | -364.3 | 44.1 | -203.9 | 0.543 | 0.134 | -0.467 |
| H16 | -332.8 | 180.6 | -317.8 | 0.821 | -1.835 | 0.676 |
| H17 | -271.4 | 14.7 | -350.8 | 0.261 | -1.064 | -1.107 |
| H18 | -220.3 | -149.1 | -182.8 | 0.910 | 0.341 | 0.623 |
| H19 | -91.5 | -318.2 | -61.9 | 0.352 | 1.381 | -0.093 |
| H20 | 117.5 | -257.4 | 58.8 | -0.819 | 0.851 | -0.541 |
| H21 | 311.2 | -82.4 | 57.8 | -0.705 | 0.345 | 0.392 |
| H22 | 266.7 | 89.2 | 46.4 | -0.691 | -1.233 | 0.473 |
| H23 | 68.3 | 113.6 | 387.6 | 0.402 | -0.208 | 0.941 |
| H24 | -6.7 | 72.8 | 239.5 | -2.221 | -0.973 | -1.234 |
| H25 | 108.3 | 203.7 | 241.7 | 0.233 | -0.335 | 0.061 |
| H26 | 63.5 | 154.4 | -67.7 | -0.715 | -2.150 | 0.397 |

## Cc1ccc(/C=C\[C@@H](C=O)CN)cc1

Energy above the relaxed shape: 869 zJ

| atom | x (pm) | y (pm) | z (pm) | Fx (nN) | Fy (nN) | Fz (nN) |
| --- | --- | --- | --- | --- | --- | --- |
| C1 | 382.1 | -135.8 | -196.4 | 5.496 | -7.997 | -5.022 |
| C2 | 276.8 | -68.5 | -127.7 | 22.796 | 2.814 | 9.890 |
| C3 | 329.4 | 15.1 | -11.3 | 0.556 | -5.390 | -5.769 |
| C4 | 231.0 | 71.6 | 49.8 | 0.866 | 10.534 | 11.605 |
| C5 | 101.7 | 93.3 | 16.8 | -5.768 | -4.568 | -4.617 |
| C6 | 3.8 | 170.3 | 94.4 | -5.217 | -5.017 | 0.306 |
| C7 | -126.1 | 147.1 | 137.6 | 2.771 | -5.540 | -4.246 |
| C8 | -205.4 | 8.1 | 102.6 | 12.646 | 1.042 | 3.750 |
| C9 | -242.3 | -45.3 | 238.1 | -4.246 | 2.343 | -7.247 |
| O10 | -359.9 | -49.9 | 261.4 | -1.290 | -0.963 | 2.941 |
| C11 | -299.9 | 32.6 | 6.5 | -12.758 | -4.690 | 3.098 |
| N12 | -364.7 | -105.7 | -30.6 | 1.419 | 2.639 | 0.380 |
| C13 | 63.6 | 18.9 | -96.0 | -0.414 | 1.590 | 2.598 |
| C14 | 164.4 | -55.5 | -164.8 | -22.567 | 0.974 | -6.360 |
| H15 | 344.4 | -209.8 | -288.2 | 1.025 | 2.665 | 3.962 |
| H16 | 455.7 | -73.4 | -253.1 | -1.176 | 0.083 | 1.190 |
| H17 | 455.5 | -206.2 | -127.9 | -3.304 | 2.716 | -2.347 |
| H18 | 433.8 | 27.1 | 14.5 | -0.260 | -0.696 | 0.019 |
| H19 | 248.2 | 144.0 | 146.8 | 0.892 | -2.975 | -3.146 |
| H20 | 39.8 | 254.5 | 129.8 | 2.992 | 6.846 | 2.470 |
| H21 | -188.8 | 215.2 | 186.7 | -0.350 | 1.977 | 1.242 |
| H22 | -122.5 | -58.1 | 56.9 | -1.814 | 1.040 | 1.589 |
| H23 | -160.8 | -68.9 | 293.7 | 3.506 | -1.635 | 4.190 |
| H24 | -276.5 | 68.0 | -79.4 | 4.023 | 4.141 | -8.479 |
| H25 | -378.6 | 101.8 | 47.5 | 0.633 | -0.848 | -0.464 |
| H26 | -418.0 | -123.7 | 51.8 | -1.024 | -0.961 | 0.629 |
| H27 | -430.6 | -95.3 | -107.3 | 0.172 | 0.319 | 0.322 |
| H28 | -44.3 | 14.3 | -106.9 | 0.534 | -0.243 | -1.938 |
| H29 | 129.3 | -113.1 | -248.8 | -0.140 | -0.197 | -0.546 |

## c1coc([C@@H]2CC[C@H]([C@H]3CO3)C2)c1

Energy above the relaxed shape: 1051 zJ

| atom | x (pm) | y (pm) | z (pm) | Fx (nN) | Fy (nN) | Fz (nN) |
| --- | --- | --- | --- | --- | --- | --- |
| C1 | 189.2 | 216.9 | 286.4 | 2.361 | 2.788 | 7.277 |
| C2 | 105.1 | 117.2 | 327.6 | 1.230 | 3.061 | -5.236 |
| O3 | 49.3 | 77.3 | 208.6 | -4.078 | -5.754 | 3.092 |
| C4 | 97.8 | 138.6 | 103.9 | -0.400 | -3.384 | -2.546 |
| C5 | 61.5 | 81.9 | -28.0 | -5.553 | 1.879 | 2.389 |
| C6 | -100.8 | 88.3 | -36.4 | 9.605 | 6.368 | -15.180 |
| C7 | -104.5 | 4.3 | -172.8 | -10.115 | 6.831 | -3.843 |
| C8 | -9.8 | -101.3 | -182.4 | -4.309 | -1.397 | 19.014 |
| C9 | -67.6 | -238.1 | -146.9 | -1.669 | 0.177 | 4.761 |
| C10 | -190.7 | -261.9 | -52.4 | 7.526 | 30.716 | -16.803 |
| O11 | -185.3 | -270.4 | -204.9 | -0.944 | -2.548 | -0.609 |
| C12 | 80.2 | -63.2 | -54.0 | 5.614 | 3.389 | -10.246 |
| C13 | 183.8 | 225.9 | 146.4 | 2.702 | 3.123 | 2.904 |
| H14 | 246.5 | 286.2 | 366.4 | -1.962 | -2.740 | -3.797 |
| H15 | 64.0 | 82.6 | 417.2 | -0.570 | -0.830 | 1.350 |
| H16 | 97.4 | 144.1 | -106.8 | 0.672 | 0.633 | -0.762 |
| H17 | -135.1 | 193.9 | -56.6 | 0.309 | -1.941 | 0.698 |
| H18 | -144.2 | 46.3 | 34.4 | -5.991 | -6.040 | 10.309 |
| H19 | -221.2 | -23.3 | -189.3 | 4.242 | 0.143 | 0.100 |
| H20 | -87.4 | 75.6 | -265.6 | -0.493 | -1.414 | 3.214 |
| H21 | 25.8 | -124.9 | -263.8 | 7.269 | -1.584 | -13.311 |
| H22 | 8.0 | -314.9 | -128.2 | -0.104 | -0.246 | -0.996 |
| H23 | -263.4 | -174.9 | -46.4 | 2.190 | -1.656 | 1.502 |
| H24 | -215.3 | -334.6 | -20.5 | -7.787 | -26.884 | 12.095 |
| H25 | 184.0 | -83.6 | -79.4 | 0.647 | 0.137 | -0.150 |
| H26 | 68.1 | -115.3 | 26.1 | -2.784 | -5.545 | 7.616 |
| H27 | 232.5 | 299.4 | 96.9 | 2.396 | 2.718 | -2.842 |

## CCC(=O)CCC(=O)C(N)=O

Energy above the relaxed shape: 1620 zJ

| atom | x (pm) | y (pm) | z (pm) | Fx (nN) | Fy (nN) | Fz (nN) |
| --- | --- | --- | --- | --- | --- | --- |
| C1 | -135.8 | 112.3 | 293.0 | -5.805 | -2.443 | 1.224 |
| C2 | -143.5 | 148.8 | 138.7 | 15.170 | -8.175 | 8.398 |
| C3 | -71.3 | 25.4 | 53.4 | -14.540 | 1.841 | 2.287 |
| O4 | -93.3 | -87.5 | 94.9 | 3.677 | 0.752 | 0.298 |
| C5 | -101.0 | 58.1 | -89.6 | 11.913 | 4.464 | -0.561 |
| C6 | -12.2 | -35.7 | -165.7 | -16.356 | -6.371 | -5.209 |
| C7 | 118.9 | -54.8 | -134.9 | -16.010 | -14.540 | -18.051 |
| O8 | 165.2 | 12.1 | -68.6 | 19.743 | 23.192 | 24.379 |
| C9 | 170.5 | -168.5 | -189.0 | 14.704 | -15.601 | -5.167 |
| N10 | 327.4 | -190.0 | -157.7 | -10.566 | 19.333 | 6.220 |
| O11 | 127.1 | -263.1 | -255.7 | -1.033 | 4.167 | 2.003 |
| H12 | -176.5 | 183.7 | 365.9 | 1.157 | 1.746 | -1.171 |
| H13 | -43.5 | 74.4 | 335.5 | 0.240 | -0.195 | -0.847 |
| H14 | -221.8 | 40.6 | 320.4 | 2.510 | -0.139 | -1.236 |
| H15 | -65.7 | 220.3 | 148.9 | 2.201 | 1.829 | -1.325 |
| H16 | -214.8 | 210.5 | 129.1 | -10.205 | 5.232 | -3.871 |
| H17 | -196.5 | 63.4 | -137.5 | -1.165 | 0.368 | 1.401 |
| H18 | -31.6 | 168.5 | -90.2 | -4.011 | -3.974 | -1.175 |
| H19 | -59.9 | -36.1 | -265.6 | 2.606 | -0.223 | -0.496 |
| H20 | -66.5 | -163.4 | -145.7 | 2.427 | 5.480 | -0.258 |
| H21 | 374.8 | -107.6 | -98.1 | -1.855 | -5.358 | -3.259 |
| H22 | 357.9 | -268.7 | -184.4 | 5.200 | -11.382 | -3.586 |

## CCBOC(F)(F)F

Energy above the relaxed shape: 870 zJ

| atom | x (pm) | y (pm) | z (pm) | Fx (nN) | Fy (nN) | Fz (nN) |
| --- | --- | --- | --- | --- | --- | --- |
| C1 | -62.9 | 57.7 | -162.2 | -1.436 | 3.123 | -7.128 |
| C2 | 48.0 | 124.1 | -78.9 | -11.030 | -2.033 | 10.740 |
| B3 | 47.1 | 30.3 | 57.0 | 7.557 | 5.533 | -1.346 |
| O4 | -18.3 | -84.9 | 57.3 | -2.874 | -0.248 | -5.712 |
| C5 | -19.6 | -160.1 | 162.3 | 12.972 | -10.887 | -20.623 |
| F6 | -93.7 | -256.1 | 161.8 | -5.483 | -8.507 | -2.444 |
| F7 | -21.0 | -104.8 | 254.7 | -6.126 | 20.783 | 33.769 |
| F8 | 127.4 | -198.9 | 184.9 | -0.243 | -3.473 | -3.654 |
| H9 | -76.0 | 130.0 | -255.6 | 0.159 | -2.247 | 2.280 |
| H10 | -167.1 | 54.7 | -127.5 | 0.996 | -0.407 | 0.910 |
| H11 | -37.3 | -41.5 | -216.0 | -0.160 | 2.341 | 2.373 |
| H12 | 24.8 | 229.3 | -23.6 | 0.245 | -3.261 | -3.061 |
| H13 | 123.7 | 130.4 | -137.8 | 8.540 | 0.841 | -4.685 |
| H14 | 133.3 | 70.9 | 147.7 | -3.117 | -1.559 | -1.418 |